Conformers of CP(C)/C=C/C(=O)OCS (calculated, isolated molecules, atoms numbered as in the SMILES, hydrogens last, machine-learned potential, ±0.1 kcal/mol)

| conformer | shape | energy above the lowest (kcal/mol) |
| --- | --- | --- |
| 1 | C1-P2-C4-C5 -125°; C4-C5-C6-O7 -177°; C5-C6-O8-C9 -179°; C6-O8-C9-S10 78°; O8-C9-S10-H21 -78° | 0.00 |
| 2 | C1-P2-C4-C5 129°; C4-C5-C6-O7 1°; C5-C6-O8-C9 -179°; C6-O8-C9-S10 78°; O8-C9-S10-H21 -79° | 0.60 |
| 3 | C1-P2-C4-C5 -25°; C4-C5-C6-O7 -1°; C5-C6-O8-C9 -179°; C6-O8-C9-S10 -175°; O8-C9-S10-H21 -73° | 1.79 |
| 4 | C1-P2-C4-C5 135°; C4-C5-C6-O7 -179°; C5-C6-O8-C9 180°; C6-O8-C9-S10 -174°; O8-C9-S10-H21 -74° | 3.34 |